Vibrations, calculated (gas phase, harmonic)

C=CCn1nc(F)c(Cl)n1, C5H5ClFN3:

Frequencies (harmonic, cm-1): 44, 71, 119, 200, 223, 270, 292, 378, 462, 523, 554, 588, 661, 702, 710, 824, 936, 944, 993, 1013, 1014, 1088, 1196, 1218, 1320, 1344, 1390, 1410, 1437, 1457, 1473, 1506, 1602, 1703, 3076, 3128, 3156, 3171, 3251
Zero-point energy: 65.0 kcal/mol
Entropy at 298.15 K (vibrations below 60 cm^-1 counted as 60): 399.8 J/(mol K)
Rotational constants (GHz): 2.066, 0.731, 0.631

C=CN(C(=O)N1C[C@@H](Br)C[C@H]1[Si](C)(C)CF)c1cnc[nH]1, C13H20BrFN4OSi:

Frequencies (harmonic, cm-1): 11, 39, 46, 49, 60, 72, 85, 91, 96, 110, 118, 149, 159, 165, 172, 178, 198, 204, 210, 224, 239, 252, 288, 324, 364, 400, 409, 425, 454, 471, 528, 541, 577, 620, 653, 677, 691, 695, 704, 720, 734, 758, 766, 789, 795, 818, 836, 854, 863, 866, 871, 895, 914, 936, 960, 984, 1000, 1011, 1017, 1036, 1070, 1101, 1128, 1139, 1157, 1167, 1196, 1213, 1236, 1248, 1255, 1266, 1281, 1287, 1292, 1299, 1314, 1323, 1337, 1345, 1359, 1370, 1396, 1442, 1450, 1458, 1458, 1461, 1465, 1468, 1477, 1495, 1506, 1522, 1635, 1688, 1693, 2987, 3028, 3028, 3038, 3047, 3060, 3101, 3108, 3111, 3118, 3121, 3135, 3137, 3141, 3168, 3241, 3260, 3264, 3268, 3663
Zero-point energy: 204.7 kcal/mol
Entropy at 298.15 K (vibrations below 60 cm^-1 counted as 60): 683.3 J/(mol K)
Rotational constants (GHz): 0.231, 0.191, 0.115

C=CN(C(=O)Nc1cc(S(C)(=O)=O)sn1)C1CCCC1, C12H17N3O3S2:

Frequencies (harmonic, cm-1): 7, 20, 31, 39, 43, 75, 90, 105, 110, 157, 176, 210, 215, 231, 254, 270, 276, 296, 322, 324, 367, 408, 427, 460, 468, 514, 541, 545, 568, 571, 588, 657, 683, 689, 700, 747, 766, 780, 819, 847, 854, 867, 872, 878, 919, 936, 942, 963, 972, 980, 994, 1010, 1032, 1044, 1063, 1083, 1104, 1134, 1185, 1193, 1202, 1218, 1249, 1252, 1266, 1316, 1332, 1337, 1349, 1354, 1355, 1358, 1374, 1390, 1401, 1441, 1457, 1458, 1462, 1472, 1491, 1494, 1497, 1517, 1519, 1593, 1685, 1748, 3033, 3058, 3060, 3065, 3068, 3104, 3114, 3119, 3127, 3138, 3166, 3178, 3181, 3206, 3272, 3272, 3626
Zero-point energy: 184.1 kcal/mol
Entropy at 298.15 K (vibrations below 60 cm^-1 counted as 60): 615.0 J/(mol K)
Rotational constants (GHz): 0.558, 0.132, 0.115

C=CN(C(=O)Nc1cncnc1)[C@@H]1CCC[C@H](S)[C@@H]1C, C14H20N4OS:

Frequencies (harmonic, cm-1): 20, 28, 52, 64, 73, 104, 128, 138, 161, 185, 196, 216, 228, 236, 256, 265, 292, 298, 320, 346, 360, 389, 415, 431, 482, 500, 509, 528, 549, 591, 626, 649, 700, 736, 740, 762, 783, 791, 839, 867, 881, 893, 911, 913, 915, 947, 955, 970, 995, 1005, 1014, 1020, 1038, 1052, 1071, 1078, 1090, 1114, 1147, 1158, 1184, 1200, 1210, 1216, 1218, 1264, 1279, 1283, 1300, 1329, 1333, 1349, 1354, 1361, 1368, 1376, 1382, 1388, 1405, 1412, 1433, 1450, 1461, 1469, 1488, 1494, 1503, 1512, 1518, 1556, 1617, 1630, 1680, 1749, 2707, 3028, 3037, 3043, 3048, 3052, 3055, 3060, 3083, 3090, 3106, 3117, 3119, 3140, 3146, 3178, 3200, 3240, 3274, 3611
Zero-point energy: 208.9 kcal/mol
Entropy at 298.15 K (vibrations below 60 cm^-1 counted as 60): 596.6 J/(mol K)
Rotational constants (GHz): 0.605, 0.147, 0.133